A relaxed molecule, calculated positions (Å). Atoms in no particular order

23
C10H12O
C 0.626 -3.811 1.336
C 0.708 0.712 0.126
H -1.270 -0.338 0.167
C -0.205 -0.470 0.007
H -0.485 4.191 -0.556
C -1.195 3.468 -0.151
H -0.905 3.261 0.880
O 1.594 -2.056 0.352
H 2.796 -3.672 0.828
H -1.492 2.398 -2.000
H 1.150 -0.381 -1.861
C 0.432 0.101 -1.223
H -2.179 3.935 -0.141
H -1.923 1.486 -0.572
H 0.938 2.199 -1.434
C -1.190 2.187 -0.972
C -0.371 -2.811 1.093
C 0.183 1.555 -0.992
H 0.490 -4.773 1.796
C 1.789 -3.301 0.869
H -1.419 -2.855 1.328
H 1.660 0.745 0.624
C 0.268 -1.771 0.496

SMILES: CC[C@H]1[C@H]2[C@H](c3ccco3)[C@@H]12